Reaction energies (computed, gas phase, 298.15 K, ±0.6 kcal/mol)

| reaction | type | reaction enthalpy (kcal/mol) |
| --- | --- | --- |
| NCc1ccccc1N + methane (C) -> methylamine (CN) + Cc1ccccc1N | exchange of groups with methane | 6.6 |
| NCc1ccccc1N + chlorine (ClCl) -> Nc1ccccc1C(N)Cl + hydrogen chloride (Cl) | chlorination of a saturated carbon | -33.4 |
| NCc1ccccc1N + nitric acid (O[N+](=O)[O-]) -> NCc1c(N)cccc1[N+](=O)[O-] + water (O) | nitration of the aromatic ring with nitric acid | -28.9 |
| NCc1ccccc1N + nitric acid (O[N+](=O)[O-]) -> NCc1ccc([N+](=O)[O-])cc1N + water (O) | nitration of the aromatic ring with nitric acid | -31.8 |
| NCc1ccccc1N + chlorine (ClCl) -> NCc1c(N)cccc1Cl + hydrogen chloride (Cl) | chlorination of the aromatic ring | -29.2 |
| NCc1ccccc1N + chlorine (ClCl) -> NCc1cc(Cl)ccc1N + hydrogen chloride (Cl) | chlorination of the aromatic ring | -29.5 |
| O=C(O)C1=CCCC1 + hydrogen ([H][H]) -> carboxycyclopentane (O=C(O)C1CCCC1) | hydrogenation of the C=C bond | -24.4 |
| O=C(O)C1=CCCC1 + methane (C) -> CC1=CCCC1 + formic acid (O=CO) | exchange of groups with methane | 9.7 |
| O=C(O)C1=CCCC1 + methanol (CO) -> COC(=O)C1=CCCC1 + water (O) | esterification with methanol | -4.7 |
| O=C(O)C1=CCCC1 + chlorine (ClCl) -> O=C(O)C1=CC(Cl)CC1 + hydrogen chloride (Cl) | chlorination of a saturated carbon | -30.2 |
| O=C(O)C1=CCCC1 + water (O) -> O=C(O)C1(O)CCCC1 | addition of water to the C=C bond | -8.3 |
| O=C(O)C1=CCCC1 + chlorine (ClCl) -> O=C(O)C1=CCCC1Cl + hydrogen chloride (Cl) | chlorination of a saturated carbon | -30.2 |
| O=C(O)C1=CCCC1 + hydrogen chloride (Cl) -> O=C(O)C1(Cl)CCCC1 | addition of hydrogen chloride to the C=C bond | -8.7 |
| O=C(O)C1=CCCC1 + hydrogen chloride (Cl) -> O=C(O)C1CCCC1Cl | addition of hydrogen chloride to the C=C bond | -11.1 |
| C=Cc1cc(CN)on1 + nitric acid (O[N+](=O)[O-]) -> C=Cc1noc(CN)c1[N+](=O)[O-] + water (O) | nitration of the aromatic ring with nitric acid | -24.4 |
| C=Cc1cc(CN)on1 + water (O) -> CC(O)c1cc(CN)on1 | addition of water to the C=C bond | -9.5 |
| C=Cc1cc(CN)on1 + chlorine (ClCl) -> C=Cc1noc(CN)c1Cl + hydrogen chloride (Cl) | chlorination of the aromatic ring | -24.7 |
| C=Cc1cc(CN)on1 + hydrogen chloride (Cl) -> CC(Cl)c1cc(CN)on1 | addition of hydrogen chloride to the C=C bond | -13.7 |
| C=Cc1cc(CN)on1 + hydrogen bromide (Br) -> CC(Br)c1cc(CN)on1 | addition of hydrogen bromide to the C=C bond | -15.8 |
| C=Cc1cc(CN)on1 + 1,3-butadiene (C=CC=C) -> NCc1cc(C2CC=CCC2)no1 | Diels-Alder reaction with 1,3-butadiene | -38.1 |
| C=Cc1cc(CN)on1 + hydrogen chloride (Cl) -> NCc1cc(CCCl)no1 | addition of hydrogen chloride to the C=C bond | -12.8 |
| C=Cc1cc(CN)on1 + chlorine (ClCl) -> C=Cc1cc(C(N)Cl)on1 + hydrogen chloride (Cl) | chlorination of a saturated carbon | -31.4 |
| O=CC(F)CO + chlorine (ClCl) -> O=CC(F)C(O)Cl + hydrogen chloride (Cl) | chlorination of a saturated carbon | -32.0 |
| O=CC(F)CO + hydroxylamine (NO) -> OCC(F)C=NO + water (O) | oxime formation | -14.2 |
| O=CC(F)CO + chlorine (ClCl) -> O=CC(F)(Cl)CO + hydrogen chloride (Cl) | chlorination of a saturated carbon | -30.1 |
| O=CC(F)CO -> O=CC(F)C=O + hydrogen ([H][H]) | loss of hydrogen from the alcohol | 23.0 |
| O=CC(F)CO + methane (C) -> acetaldehyde (CC=O) + OCCF | exchange of groups with methane | 1.9 |
| O=CC(F)CO + methane (C) -> formaldehyde (C=O) + CC(F)CO | exchange of groups with methane | 5.1 |
| O=CC(F)CO + hydrogen peroxide (OO) -> O=C(O)C(F)CO + water (O) | oxidation of the C(=O)-H group with hydrogen peroxide | -87.1 |
| O=CC(F)CO + water (O) -> OCC(F)C(O)O | hydration of the carbonyl group | -10.9 |
| N#CCCSCC1CO1 + water (O) -> NC(=O)CCSCC1CO1 | addition of water to the C≡N bond | -17.4 |
| N#CCCSCC1CO1 + chlorine (ClCl) -> N#CCCSCC1(Cl)CO1 + hydrogen chloride (Cl) | chlorination of a saturated carbon | -30.7 |
| N#CCCSCC1CO1 + hydrogen peroxide (OO) -> N#CCCS(=O)CC1CO1 + water (O) | oxidation of the sulfur atom with hydrogen peroxide | -51.2 |
| N#CCCSCC1CO1 + methane (C) -> CCC#N + CSCC1CO1 | exchange of groups with methane | 2.9 |
| N#CCCSCC1CO1 + chlorine (ClCl) -> N#CCCSCC1OC1Cl + hydrogen chloride (Cl) | chlorination of a saturated carbon | -30.5 |
| N#CCCSCC1CO1 + methane (C) -> acetonitrile (CC#N) + CCSCC1CO1 | exchange of groups with methane | 1.4 |
| N#CCCSCC1CO1 + water (O) -> N#CCCSCC(O)CO | opening of the epoxide with water | -22.7 |
| C#CC1CC(F)OC1=O + chlorine (ClCl) -> C#CC1(Cl)CC(F)OC1=O + hydrogen chloride (Cl) | chlorination of a saturated carbon | -22.3 |
| C#CC1CC(F)OC1=O + methane (C) -> acetylene (C#C) + CC1CC(F)OC1=O | exchange of groups with methane | 2.6 |
| C#CC1CC(F)OC1=O + chlorine (ClCl) -> C#CC1CC(F)(Cl)OC1=O + hydrogen chloride (Cl) | chlorination of a saturated carbon | -27.9 |
| C#CC1CC(F)OC1=O + hydrogen ([H][H]) -> C=CC1CC(F)OC1=O | hydrogenation of the C#C bond to C=C | -43.2 |